# Bond dissociation enthalpy by substituent, calculated (isolated molecules, 298.15 K, ±0.5 kcal/mol)

substituent	molecule	product	bond dissociation enthalpy (kcal/mol)
ethyl	CCCOC(=O)NCOC(C)=O	CCC[O] + CC(=O)OCN[C]=O	100.5
carboxy	CC(=O)OCNC(=O)OCC(=O)O	CC(=O)OCN[C]=O + [O]CC(=O)O	101.4
isopropyl	CC(=O)OCNC(=O)OCC(C)C	CC(=O)OCN[C]=O + CC(C)C[O]	100.5
cyano	CC(=O)OCNC(=O)OCC#N	CC(=O)OCN[C]=O + N#CC[O]	100.7
hydroxy	CC(=O)OCNC(=O)OCO	CC(=O)OCN[C]=O + [O]CO	100.2
ethynyl	C#CCOC(=O)NCOC(C)=O	C#CC[O] + CC(=O)OCN[C]=O	100.3
acetoxy	CC(=O)OCNC(=O)OCOC(C)=O	CC(=O)OCN[C]=O + CC(=O)OC[O]	96.5
phenyl	CC(=O)OCNC(=O)OCc1ccccc1	CC(=O)OCN[C]=O + [O]Cc1ccccc1	100.6
formyl	CC(=O)OCNC(=O)OCC=O	CC(=O)OCN[C]=O + [O]CC=O	100.3
fluoro	CC(=O)OCNC(=O)OCF	CC(=O)OCN[C]=O + [O]CF	95.6
dimethylamino	CC(=O)OCNC(=O)OCN(C)C	CC(=O)OCN[C]=O + CN(C)C[O]	100.8
methoxycarbonyl	COC(=O)COC(=O)NCOC(C)=O	COC(=O)C[O] + CC(=O)OCN[C]=O	102.6
methylsulfonyl	CC(=O)OCNC(=O)OCS(C)(=O)=O	CC(=O)OCN[C]=O + CS(=O)(=O)C[O]	100.6
aminomethyl	CC(=O)OCNC(=O)OCCN	CC(=O)OCN[C]=O + NCC[O]	100.3
mercapto	CC(=O)OCNC(=O)OCS	CC(=O)OCN[C]=O + [O]CS	100.1
H	COC(=O)NCOC(C)=O	C[O] + CC(=O)OCN[C]=O	100.6
amino	CC(=O)OCNC(=O)OCN	CC(=O)OCN[C]=O + NC[O]	100.2
hydroxymethyl	CC(=O)OCNC(=O)OCCO	CC(=O)OCN[C]=O + [O]CCO	98.5
tert-butyl	CC(=O)OCNC(=O)OCC(C)(C)C	CC(=O)OCN[C]=O + CC(C)(C)C[O]	99.9
methylthio	CSCOC(=O)NCOC(C)=O	CSC[O] + CC(=O)OCN[C]=O	97.0
vinyl	C=CCOC(=O)NCOC(C)=O	C=CC[O] + CC(=O)OCN[C]=O	100.3
benzyl	CC(=O)OCNC(=O)OCCc1ccccc1	CC(=O)OCN[C]=O + [O]CCc1ccccc1	101.5
chloro	CC(=O)OCNC(=O)OCCl	CC(=O)OCN[C]=O + [O]CCl	95.3
methoxy	COCOC(=O)NCOC(C)=O	COC[O] + CC(=O)OCN[C]=O	97.7
methyl	CCOC(=O)NCOC(C)=O	CC[O] + CC(=O)OCN[C]=O	100.6
trifluoromethyl	CC(=O)OCNC(=O)OCC(F)(F)F	CC(=O)OCN[C]=O + [O]CC(F)(F)F	100.4
carbamoyl	CC(=O)OCNC(=O)OCC(N)=O	CC(=O)OCN[C]=O + NC(=O)C[O]	97.9
nitro	CC(=O)OCNC(=O)OC[N+](=O)[O-]	CC(=O)OCN[C]=O + [O]C[N+](=O)[O-]	99.8
acetyl	CC(=O)COC(=O)NCOC(C)=O	CC(=O)C[O] + CC(=O)OCN[C]=O	99.4
acetamido	CC(=O)NCOC(=O)NCOC(C)=O	CC(=O)NC[O] + CC(=O)OCN[C]=O	101.8
cyclopropyl	CC(=O)OCNC(=O)OCC1CC1	CC(=O)OCN[C]=O + [O]CC1CC1	100.5

substituent	molecule	product	bond dissociation enthalpy (kcal/mol)
fluoro	FN1CCN(S)CC1	FN1C[CH]N(S)CC1 + [H]	94.8
methylsulfonyl	CS(=O)(=O)N1CCN(S)CC1	CS(=O)(=O)N1C[CH]N(S)CC1 + [H]	96.3
methylthio	CSN1CCN(S)CC1	CSN1C[CH]N(S)CC1 + [H]	95.1
bromo	SN1CCN(Br)CC1	SN1[CH]CN(Br)CC1 + [H]	93.6
H	SN1CCNCC1	SN1[CH]CNCC1 + [H]	92.7
mercapto	SN1CCN(S)CC1	SN1[CH]CN(S)CC1 + [H]	94.8
cyclopropyl	SN1CCN(C2CC2)CC1	SN1[CH]CN(C2CC2)CC1 + [H]	94.8
amino	NN1CCN(S)CC1	NN1C[CH]N(S)CC1 + [H]	94.9
isopropyl	CC(C)N1CCN(S)CC1	CC(C)N1C[CH]N(S)CC1 + [H]	94.9
chloro	SN1CCN(Cl)CC1	SN1[CH]CN(Cl)CC1 + [H]	94.2
nitro	O=[N+]([O-])N1CCN(S)CC1	O=[N+]([O-])N1C[CH]N(S)CC1 + [H]	94.9
formyl	O=CN1CCN(S)CC1	O=CN1C[CH]N(S)CC1 + [H]	95.2
benzyl	SN1CCN(Cc2ccccc2)CC1	SN1[CH]CN(Cc2ccccc2)CC1 + [H]	94.8
phenyl	SN1CCN(c2ccccc2)CC1	SN1[CH]CN(c2ccccc2)CC1 + [H]	94.9
methoxycarbonyl	COC(=O)N1CCN(S)CC1	COC(=O)N1C[CH]N(S)CC1 + [H]	95.1
acetamido	CC(=O)NN1CCN(S)CC1	CC(=O)NN1C[CH]N(S)CC1 + [H]	94.7
hydroxy	ON1CCN(S)CC1	ON1C[CH]N(S)CC1 + [H]	94.7
cyano	N#CN1CCN(S)CC1	N#CN1C[CH]N(S)CC1 + [H]	95.0
vinyl	C=CN1CCN(S)CC1	C=CN1C[CH]N(S)CC1 + [H]	96.9
carbamoyl	NC(=O)N1CCN(S)CC1	NC(=O)N1C[CH]N(S)CC1 + [H]	96.9
hydroxymethyl	OCN1CCN(S)CC1	OCN1C[CH]N(S)CC1 + [H]	94.9
trifluoromethyl	FC(F)(F)N1CCN(S)CC1	FC(F)(F)N1C[CH]N(S)CC1 + [H]	95.1
acetoxy	CC(=O)ON1CCN(S)CC1	CC(=O)ON1C[CH]N(S)CC1 + [H]	94.1
acetyl	CC(=O)N1CCN(S)CC1	CC(=O)N1C[CH]N(S)CC1 + [H]	94.4
methyl	CN1CCN(S)CC1	CN1C[CH]N(S)CC1 + [H]	92.7
ethynyl	C#CN1CCN(S)CC1	C#CN1C[CH]N(S)CC1 + [H]	95.0
methoxy	CON1CCN(S)CC1	CON1C[CH]N(S)CC1 + [H]	94.7
carboxy	O=C(O)N1CCN(S)CC1	O=C(O)N1C[CH]N(S)CC1 + [H]	95.1
tert-butyl	CC(C)(C)N1CCN(S)CC1	CC(C)(C)N1C[CH]N(S)CC1 + [H]	94.9
dimethylamino	CN(C)N1CCN(S)CC1	CN(C)N1C[CH]N(S)CC1 + [H]	95.1
aminomethyl	NCN1CCN(S)CC1	NCN1C[CH]N(S)CC1 + [H]	94.9
ethyl	CCN1CCN(S)CC1	CCN1C[CH]N(S)CC1 + [H]	94.8

substituent	molecule	product	bond dissociation enthalpy (kcal/mol)
difluoromethyl	OCC(CC(F)F)C1CC1	O[CH]C(CC(F)F)C1CC1 + [H]	95.9
H	CC(CO)C1CC1	CC([CH]O)C1CC1 + [H]	96.4
hydroxy	OCC(CO)C1CC1	O[CH]C(CO)C1CC1 + [H]	95.6
isopropenyl	C=C(C)CC(CO)C1CC1	C=C(C)CC([CH]O)C1CC1 + [H]	95.2
methoxy	COCC(CO)C1CC1	COCC([CH]O)C1CC1 + [H]	93.6
hydroxymethyl	OCCC(CO)C1CC1	O[CH]C(CCO)C1CC1 + [H]	94.5
dimethylphosphino	CP(C)CC(CO)C1CC1	CP(C)CC([CH]O)C1CC1 + [H]	95.1
4-pyridyl	OCC(Cc1ccncc1)C1CC1	O[CH]C(Cc1ccncc1)C1CC1 + [H]	95.6